Isomers, computed (isolated molecules, 298.15 K)

C10H14O2 (±0.01 eV)

| isomer | enthalpy above the lowest of these (eV) |
| --- | --- |
| C#CC/C=C/OCC(=C)COC | 0.000 |
| C#CC/C=C\OCC(=C)COC | 0.001 |

C13H16O4 (±0.03 eV)

| isomer | enthalpy above the lowest of these (eV) |
| --- | --- |
| COC(=O)c1cccc(C(=O)OCC(C)C)c1 | 0.000 |
| CC(=O)Oc1cccc(C(=O)OCC(C)C)c1 | 0.026 |
| COC(=O)c1ccc(C(C)C)c(OC(C)=O)c1 | 0.033 |
| CCc1cc(OC)c(C=O)c(CO)c1C(C)=O | 1.480 |

C13H22N2OS (±0.03 eV)

| isomer | enthalpy above the lowest of these (eV) |
| --- | --- |
| O=C(N[C@@]12CCN[C@@H]1CSC2)C1CCCCC1 | 0.000 |
| NC[C@@]12CCC[C@]1(C(=O)NC1CCC1)SCC2 | 0.705 |
| C(=N/[C@@H]1CCOC1)/N1CC[C@@H]2CCCS[C@H]2C1 | 1.608 |
| C1CC[C@@H](N[C@@H]2CC[C@@H]3C[C@H]4OSC[C@]324)NC1 | 2.108 |
| C(=C/[C@H]1CCSO1)/[C@@H]1C[C@@H]2CNCC[C@H]2CN1 | 2.259 |